Tautomers, calculated (isolated molecules, 298.15 K, ±0.17 to 0.4 kcal/mol):

tautomer A	tautomer B	ΔH (A to B) (kcal/mol)	ΔG (A to B) (kcal/mol)	B at equilibrium (%)
CSCNC(=O)CCO	CSCN=C(O)CCO	15.7	15.8	<1
CSCNC(=O)CCO	CSCNC(O)=CCO	23.7	23.8	<1
C#CC(C=C)C=O	C#CC(C=C)=CO	-3.9	-3.0	>99
CC1NC(=O)C1Cl	CC1NC(O)=C1Cl	29.3	29.4	<1
CC1NC(=O)C1Cl	CC1N=C(O)C1Cl	14.4	14.7	<1
O=CCCC(=O)CO	O=C(CO)CC=CO	7.6	8.2	<1
O=CCCC(=O)CO	O=CCC=C(O)CO	11.9	12.3	<1
O=CCCC(=O)CO	OC=CC=C(O)CO	17.3	17.3	<1
O=CCCC(=O)CO	O=CCCC(O)C=O	4.5	5.0	<1
C#Cc1ccc(N)nn1	C#Cc1ccc(=N)[nH]n1	7.3	7.3	<1
CC(=O)COC(C)=S	C=C(S)OCC(C)=O	14.7	14.8	<1
CC(=O)COC(C)=S	C=C(O)COC(C)=S	10.7	11.5	<1
CC(=O)COC(C)=S	CC(=S)OC=C(C)O	9.1	9.2	<1
CC(=O)COC(C)=S	C=C(O)COC(=C)S	26.1	26.5	<1
mercaptoacetylene (C#CS)	C=C=S	-14.5	-13.7	>99
CS(=O)C#CCC(N)=O	CS(=O)C#CC=C(N)O	14.1	14.2	<1
CS(=O)C#CCC(N)=O	CS(=O)C#CCC(=N)O	12.9	13.1	<1
C=CCCCC(N)=O	C=CCCCC(=N)O	12.2	12.2	<1
C=CCCCC(N)=O	C=CCCC=C(N)O	23.4	23.8	<1
O=C(O)CC(=O)NO	O=NC(O)CC(=O)O	26.2	26.3	<1
O=C(O)CC(=O)NO	O=NC(O)C=C(O)O	46.0	46.4	<1
O=C(O)CC(=O)NO	O=C(O)CC(O)=NO	3.7	3.5	<1
O=C(O)CC(=O)NO	O=C(C=C(O)O)NO	9.7	10.7	<1
C=C(C)C(C)C=O	C=C(C)C(C)=CO	4.3	4.9	<1
C=CC1=CC1C=O	C=CC1=CC1=CO	19.3	19.0	<1
C=CC1=CC1C=O	CC=C1C=C1C=O	11.7	11.2	<1